Conformers (calculated, gas phase, atoms numbered as in the SMILES, hydrogens last, machine-learned potential, ±0.4 kJ/mol)

C[P@]([C@@H](S)C(N)=O)[C@]1(Br)CCCC[C@@H]([Si](C)(C)C)C[C@H]1C(C)(C)C:

conformer	shape	ΔE (kJ/mol)
1	C1-P2-C3-S4 -16°; P2-C3-S4-H29 90°; P2-C3-C5-N6 85°; C3-C5-N6-H30 -166°; C1-P2-C8-Br9 167°	0.0
2	C1-P2-C3-S4 64°; P2-C3-S4-H29 59°; P2-C3-C5-N6 -53°; C3-C5-N6-H30 170°; C1-P2-C8-Br9 170°	7.1
3	C1-P2-C3-S4 64°; P2-C3-S4-H29 77°; P2-C3-C5-N6 125°; C3-C5-N6-H30 -23°; C1-P2-C8-Br9 167°	11.5
4	C1-P2-C3-S4 75°; P2-C3-S4-H29 -170°; P2-C3-C5-N6 -73°; C3-C5-N6-H30 174°; C1-P2-C8-Br9 172°	16.6
5	C1-P2-C3-S4 43°; P2-C3-S4-H29 167°; P2-C3-C5-N6 -27°; C3-C5-N6-H30 -177°; C1-P2-C8-Br9 154°	20.7

CP(C)C#COB(O)c1cnncn1:

conformer	shape	ΔE (kJ/mol)
1	C5-O6-B7-O8 0°; O6-B7-O8-H21 -180°; O6-B7-C9-C10 0°	0.0
2	C5-O6-B7-O8 -1°; O6-B7-O8-H21 180°; O6-B7-C9-C10 0°	0.6
3	C5-O6-B7-O8 -180°; O6-B7-O8-H21 180°; O6-B7-C9-C10 1°; hydrogen bond O8-H···N14 2.18 Å	5.7
4	C5-O6-B7-O8 -1°; O6-B7-O8-H21 0°; O6-B7-C9-C10 178°	8.2
5	C5-O6-B7-O8 0°; O6-B7-O8-H21 0°; O6-B7-C9-C10 180°	8.6

CP(C)C#Cc1cnc(C#Cn2cnnn2)cc1O:

conformer	shape	ΔE (kJ/mol)
1	C17-C18-O19-H29 180°	0.0
2	C17-C18-O19-H29 0°	16.3

CP(C)/C(=C\COC(=O)[C@H]1CCS1)c1ccncc1:

conformer	shape	ΔE (kJ/mol)
1	C1-P2-C4-C5 -141°; C4-C5-C6-O7 -120°; C5-C6-O7-C8 78°; C6-O7-C8-O9 9°; O7-C8-C10-C11 -17°	0.0
2	C1-P2-C4-C5 119°; C4-C5-C6-O7 -124°; C5-C6-O7-C8 79°; C6-O7-C8-O9 -2°; O7-C8-C10-C11 -179°	0.4
3	C1-P2-C4-C5 -124°; C4-C5-C6-O7 -125°; C5-C6-O7-C8 -79°; C6-O7-C8-O9 -3°; O7-C8-C10-C11 -178°	2.5
4	C1-P2-C4-C5 -137°; C4-C5-C6-O7 125°; C5-C6-O7-C8 80°; C6-O7-C8-O9 5°; O7-C8-C10-C11 -21°	4.8
5	C1-P2-C4-C5 -77°; C4-C5-C6-O7 -139°; C5-C6-O7-C8 -176°; C6-O7-C8-O9 -3°; O7-C8-C10-C11 173°	6.5